Conformers, computed (gas phase, atoms numbered as in the SMILES, hydrogens last, ±0.1 kcal/mol)

**Cc1oc(N)c(N)c1NO**

{"conformer": "1", "shape": "O3-C4-N5-H14 -66°; C4-C6-N7-H16 13°; C6-C8-N9-O10 54°; C8-N9-O10-H19 114°", "energy_above_the_lowest_kcal_per_mol": 0.00}
{"conformer": "2", "shape": "O3-C4-N5-H14 -62°; C4-C6-N7-H16 0°; C6-C8-N9-O10 155°; C8-N9-O10-H19 128°", "energy_above_the_lowest_kcal_per_mol": 2.90}
{"conformer": "3", "shape": "O3-C4-N5-H14 -55°; C4-C6-N7-H16 -155°; C6-C8-N9-O10 75°; C8-N9-O10-H19 40°", "energy_above_the_lowest_kcal_per_mol": 3.76}
{"conformer": "4", "shape": "O3-C4-N5-H14 -173°; C4-C6-N7-H16 117°; C6-C8-N9-O10 72°; C8-N9-O10-H19 47°", "energy_above_the_lowest_kcal_per_mol": 4.34}

**N#C[C@@](N)(C[C@@H]1CO1)c1ccc(Cl)cc1**

{"conformer": "1", "shape": "C2-C3-N4-H16 -61°; C2-C3-C5-C6 62°; C3-C5-C6-C7 -92°; C2-C3-C9-C10 169°", "energy_above_the_lowest_kcal_per_mol": 0.00}
{"conformer": "2", "shape": "C2-C3-N4-H16 59°; C2-C3-C5-C6 -60°; C3-C5-C6-C7 -96°; C2-C3-C9-C10 -24°", "energy_above_the_lowest_kcal_per_mol": 0.50}
{"conformer": "3", "shape": "C2-C3-N4-H16 -63°; C2-C3-C5-C6 60°; C3-C5-C6-C7 151°; C2-C3-C9-C10 -16°", "energy_above_the_lowest_kcal_per_mol": 0.56}
{"conformer": "4", "shape": "C2-C3-N4-H16 -59°; C2-C3-C5-C6 178°; C3-C5-C6-C7 -94°; C2-C3-C9-C10 149°", "energy_above_the_lowest_kcal_per_mol": 0.60}
{"conformer": "5", "shape": "C2-C3-N4-H16 -46°; C2-C3-C5-C6 -170°; C3-C5-C6-C7 154°; C2-C3-C9-C10 -36°", "energy_above_the_lowest_kcal_per_mol": 0.83}

**CO[C@@H](O)[C@@](C)(OCCl)c1nncc(Sc2cscn2)n1**

{"conformer": "1", "shape": "C1-O2-C3-O4 64°; O2-C3-O4-H26 62°; O2-C3-C5-C6 170°; C3-C5-O7-C8 63°; C5-O7-C8-Cl9 -106°", "energy_above_the_lowest_kcal_per_mol": 0.00}
{"conformer": "2", "shape": "C1-O2-C3-O4 65°; O2-C3-O4-H26 62°; O2-C3-C5-C6 171°; C3-C5-O7-C8 61°; C5-O7-C8-Cl9 -105°", "energy_above_the_lowest_kcal_per_mol": 0.17}
{"conformer": "3", "shape": "C1-O2-C3-O4 67°; O2-C3-O4-H26 71°; O2-C3-C5-C6 170°; C3-C5-O7-C8 -174°; C5-O7-C8-Cl9 97°; hydrogen bond O4-H···O7 2.18 Å", "energy_above_the_lowest_kcal_per_mol": 0.48}
{"conformer": "4", "shape": "C1-O2-C3-O4 62°; O2-C3-O4-H26 64°; O2-C3-C5-C6 51°; C3-C5-O7-C8 56°; C5-O7-C8-Cl9 -101°; hydrogen bond O4-H···N11 1.90 Å", "energy_above_the_lowest_kcal_per_mol": 3.44}
{"conformer": "5", "shape": "C1-O2-C3-O4 -57°; O2-C3-O4-H26 -62°; O2-C3-C5-C6 170°; C3-C5-O7-C8 -176°; C5-O7-C8-Cl9 172°", "energy_above_the_lowest_kcal_per_mol": 6.32}

**CO[C@@H](O)[C@](C)(OCCl)c1nncc(Sc2cscn2)n1**

{"conformer": "1", "shape": "C1-O2-C3-O4 70°; O2-C3-O4-H26 68°; O2-C3-C5-C6 -170°; C3-C5-O7-C8 168°; C5-O7-C8-Cl9 -95°; hydrogen bond O4-H···N21 2.03 Å", "energy_above_the_lowest_kcal_per_mol": 0.00}
{"conformer": "2", "shape": "C1-O2-C3-O4 70°; O2-C3-O4-H26 177°; O2-C3-C5-C6 -61°; C3-C5-O7-C8 -179°; C5-O7-C8-Cl9 -96°", "energy_above_the_lowest_kcal_per_mol": 4.00}
{"conformer": "3", "shape": "C1-O2-C3-O4 65°; O2-C3-O4-H26 81°; O2-C3-C5-C6 53°; C3-C5-O7-C8 85°; C5-O7-C8-Cl9 -166°; hydrogen bond O4-H···O7 2.17 Å", "energy_above_the_lowest_kcal_per_mol": 4.44}
{"conformer": "4", "shape": "C1-O2-C3-O4 65°; O2-C3-O4-H26 68°; O2-C3-C5-C6 -180°; C3-C5-O7-C8 -72°; C5-O7-C8-Cl9 -137°; hydrogen bond O4-H···N11 1.97 Å", "energy_above_the_lowest_kcal_per_mol": 5.56}
{"conformer": "5", "shape": "C1-O2-C3-O4 66°; O2-C3-O4-H26 -174°; O2-C3-C5-C6 66°; C3-C5-O7-C8 -47°; C5-O7-C8-Cl9 -75°; hydrogen bond O4-H···N11 2.01 Å", "energy_above_the_lowest_kcal_per_mol": 6.25}